Computed geometry (isolated molecules, Å, at the energy minimum)

15
C5H5F3O2
H -0.82 2.43 1.29
H -1.14 -0.58 0.76
C 0.72 -1.19 -1.61
C 1.36 -0.70 -0.33
F 0.63 -0.22 -2.52
C 0.70 0.54 0.24
O -2.53 1.48 1.80
F 1.43 -2.19 -2.14
H 1.32 -1.52 0.38
C -0.66 0.39 0.78
C -1.29 1.46 1.28
H -2.91 0.60 1.76
O 1.31 1.59 0.26
F -0.52 -1.66 -1.40
H 2.40 -0.45 -0.56
SMILES: O=C(/C=C/O)CC(F)(F)F

21
C6H10N2O3
H 0.14 2.42 -3.02
H -0.36 -0.32 -2.74
C 0.85 1.43 -1.27
H -1.15 -3.20 1.37
H 0.73 1.20 0.82
O -0.77 -2.41 -0.49
N 0.29 0.89 -0.03
H -0.59 -1.28 3.39
C -0.43 -1.10 1.27
O 0.93 0.06 2.89
H -1.06 0.30 2.75
H 1.24 2.41 -1.01
C -0.35 -0.52 2.64
C -0.81 -2.32 0.85
H 1.68 0.81 -1.62
H -1.14 1.80 -1.98
N -0.31 -1.18 -1.00
C -0.16 1.57 -2.41
C -0.12 -0.41 0.05
O -0.21 0.47 -3.28
H 1.59 -0.63 2.82
SMILES: OCCNc1nocc1CO

20
C7H10ClNO
H -1.48 -0.26 -0.90
H 2.51 -1.46 -2.38
O 0.80 -0.32 -1.84
C -0.69 1.35 0.25
C 0.86 -0.64 0.63
Cl -1.31 2.83 1.06
H 1.06 1.34 1.46
H -0.27 0.42 2.13
C 0.26 0.64 1.20
N -3.07 -0.70 1.77
H 1.55 -1.06 1.37
C 1.61 -0.42 -0.65
H 1.17 -2.39 -1.53
H -0.16 1.71 -0.63
C 1.67 -1.44 -1.69
H 0.09 -1.39 0.47
C -2.56 -0.16 0.88
C -1.86 0.50 -0.22
H 2.41 0.32 -0.62
H -2.57 1.12 -0.77
SMILES: N#CC[C@@H](Cl)CC[C@H]1CO1

32
C13H18S
C 0.40 -2.31 0.09
H -1.77 0.21 -2.47
S 0.35 -0.85 -2.20
H 1.76 -2.39 2.88
C -0.37 1.87 -2.39
C -0.47 2.26 1.89
H -0.49 2.33 2.97
H 0.62 2.09 -2.78
H 0.53 -3.20 -0.53
C 0.78 2.01 -0.16
H -2.53 2.28 -0.80
C 0.75 2.11 1.23
C 1.47 -2.76 1.90
C -1.60 2.23 -0.23
H 1.73 1.88 -0.67
C -0.45 -1.29 -0.63
C -0.76 0.45 -2.81
H 1.88 -3.76 1.76
H 1.67 2.06 1.80
H -1.44 -1.69 -0.85
H -0.56 -0.39 -0.02
H 1.72 -0.81 0.94
C -1.64 2.32 1.15
C 1.76 -1.86 0.67
H -0.53 -1.88 2.01
H -1.07 2.56 -2.87
H -0.75 0.37 -3.89
C -0.03 -2.71 1.52
H 2.65 -2.06 0.09
C -0.39 2.07 -0.90
H -2.59 2.45 1.66
H -0.62 -3.61 1.64
SMILES: c1ccc(CCSCC2CCC2)cc1